Calculated vibrations of CN1CCC(S(C)(=O)=O)CC1, C7H15NO2S (gas phase, harmonic)

Harmonic vibrations (cm^-1): 50, 79, 151, 199, 200, 234, 252, 264, 273, 313, 357, 384, 417, 431, 486, 493, 519, 576, 714, 792, 834, 847, 912, 946, 969, 973, 999, 1026, 1058, 1096, 1110, 1137, 1154, 1175, 1183, 1186, 1229, 1271, 1308, 1314, 1325, 1334, 1353, 1366, 1380, 1384, 1392, 1419, 1462, 1463, 1464, 1484, 1497, 1498, 1499, 1514, 1514, 2908, 2912, 2948, 3026, 3049, 3052, 3067, 3079, 3080, 3083, 3116, 3117, 3126, 3169, 3182
Zero-point energy: 593 kJ/mol
Entropy at 298.15 K (vibrations below 60 cm^-1 counted as 60): 436.0 J/(mol K)
Rotational constants (GHz): 2.284, 0.544, 0.502